## Conformers (calculated, isolated molecules, atoms numbered as in the SMILES, hydrogens last, ±0.1 kcal/mol)

### CS[C@H]1CSC[C@H](OCN(O)c2ncc[nH]2)[C@]1(F)SC=O

conformer: shape | energy above the lowest (kcal/mol)
1: C1-S2-C3-C4 130°; C6-C7-O8-C9 85°; C7-O8-C9-N10 66°; O8-C9-N10-O11 76°; C9-N10-O11-H33 -96°; S2 on C3 equatorial; O8 on C7 axial; F18 on C17 axial; S19 on C17 equatorial | 0.00
2: C1-S2-C3-C4 132°; C6-C7-O8-C9 69°; C7-O8-C9-N10 151°; O8-C9-N10-O11 -72°; C9-N10-O11-H33 89°; S2 on C3 equatorial; O8 on C7 axial; F18 on C17 axial; S19 on C17 equatorial | 3.47
3: C1-S2-C3-C4 -74°; C6-C7-O8-C9 86°; C7-O8-C9-N10 54°; O8-C9-N10-O11 -109°; C9-N10-O11-H33 -107°; S2 on C3 equatorial; O8 on C7 axial; F18 on C17 axial; S19 on C17 equatorial; hydrogen bond O11-H···N13 2.02 Å; hydrogen bond N16-H···O21 1.98 Å | 4.39
4: C1-S2-C3-C4 -74°; C6-C7-O8-C9 98°; C7-O8-C9-N10 -167°; O8-C9-N10-O11 -164°; C9-N10-O11-H33 -124°; S2 on C3 equatorial; O8 on C7 axial; F18 on C17 axial; S19 on C17 equatorial; hydrogen bond O11-H···N13 1.93 Å | 6.16
5: C1-S2-C3-C4 -48°; C6-C7-O8-C9 86°; C7-O8-C9-N10 164°; O8-C9-N10-O11 62°; C9-N10-O11-H33 120° | 6.64

### CS[C@H]1CSC[C@@H](OCN(O)c2ncc[nH]2)[C@@]1(F)SC=O

1: C1-S2-C3-C4 148°; C6-C7-O8-C9 -87°; C7-O8-C9-N10 -72°; O8-C9-N10-O11 164°; C9-N10-O11-H33 119°; S2 on C3 equatorial; O8 on C7 equatorial; F18 on C17 equatorial; S19 on C17 axial; hydrogen bond O11-H···N13 1.94 Å | 0.00
2: C1-S2-C3-C4 -37°; C6-C7-O8-C9 -129°; C7-O8-C9-N10 74°; O8-C9-N10-O11 81°; C9-N10-O11-H33 -99°; S2 on C3 equatorial; O8 on C7 equatorial; F18 on C17 equatorial; S19 on C17 axial | 0.91
3: C1-S2-C3-C4 151°; C6-C7-O8-C9 -162°; C7-O8-C9-N10 151°; O8-C9-N10-O11 -73°; C9-N10-O11-H33 97°; S2 on C3 equatorial; O8 on C7 equatorial; F18 on C17 equatorial; S19 on C17 axial | 1.90
4: C1-S2-C3-C4 149°; C6-C7-O8-C9 28°; C7-O8-C9-N10 -87°; O8-C9-N10-O11 -84°; C9-N10-O11-H33 98°; S2 on C3 equatorial; O8 on C7 equatorial; F18 on C17 equatorial; S19 on C17 axial | 3.00
5: C1-S2-C3-C4 -37°; C6-C7-O8-C9 -109°; C7-O8-C9-N10 -72°; O8-C9-N10-O11 -67°; C9-N10-O11-H33 -68°; S2 on C3 equatorial; O8 on C7 equatorial; F18 on C17 equatorial; S19 on C17 axial | 3.98

### CC(=O)C[C@H]1[C@@H]2[C@@H](C)[C@H]12

1: C1-C2-C4-C5 -52°; C2-C4-C5-C6 -143° | 0.00
2: C1-C2-C4-C5 176°; C2-C4-C5-C6 -159° | 0.24
3: C1-C2-C4-C5 -100°; C2-C4-C5-C6 -43° | 0.89
4: C1-C2-C4-C5 180°; C2-C4-C5-C6 -37° | 2.33

### CS(=O)(=O)c1cc(F)cc(C(N)=O)c1

1: C1-S2-C5-C6 -86°; C9-C10-C11-N12 -162°; C10-C11-N12-H20 19° | 0.00
2: C1-S2-C5-C6 -99°; C9-C10-C11-N12 -24°; C10-C11-N12-H20 -173° | 0.96
3: C1-S2-C5-C6 97°; C9-C10-C11-N12 -17°; C10-C11-N12-H20 -173° | 1.49

### OCC[C@H](O)[C@H](O)OC(F)(F)F

1: H13-O1-C2-C3 76°; O1-C2-C3-C4 61°; C2-C3-C4-O5 -67°; C3-C4-O5-H19 43°; C3-C4-C6-O7 171°; hydrogen bond O5-H···O1 1.95 Å; hydrogen bond O7-H···O5 2.07 Å | 0.00
2: H13-O1-C2-C3 178°; O1-C2-C3-C4 72°; C2-C3-C4-O5 49°; C3-C4-O5-H19 -95°; C3-C4-C6-O7 73°; hydrogen bond O5-H···O7 2.23 Å; hydrogen bond O7-H···O1 1.75 Å | 0.00
3: H13-O1-C2-C3 167°; O1-C2-C3-C4 -55°; C2-C3-C4-O5 60°; C3-C4-O5-H19 -38°; C3-C4-C6-O7 -180°; hydrogen bond O5-H···O1 1.88 Å; hydrogen bond O7-H···O5 2.14 Å | 0.33
4: H13-O1-C2-C3 -54°; O1-C2-C3-C4 69°; C2-C3-C4-O5 -64°; C3-C4-O5-H19 -58°; C3-C4-C6-O7 -179°; hydrogen bond O1-H···O5 2.12 Å; hydrogen bond O7-H···O5 2.24 Å | 0.36
5: H13-O1-C2-C3 -50°; O1-C2-C3-C4 75°; C2-C3-C4-O5 -58°; C3-C4-O5-H19 179°; C3-C4-C6-O7 -64°; hydrogen bond O1-H···O5 2.02 Å | 0.43

### OCC[C@H](O)[C@@H](O)OC(F)(F)F

1: H13-O1-C2-C3 -50°; O1-C2-C3-C4 75°; C2-C3-C4-O5 -60°; C3-C4-O5-H19 171°; C3-C4-C6-O7 64°; hydrogen bond O1-H···O5 2.04 Å; hydrogen bond O7-H···O5 2.28 Å | 0.00
2: H13-O1-C2-C3 -52°; O1-C2-C3-C4 76°; C2-C3-C4-O5 -57°; C3-C4-O5-H19 -176°; C3-C4-C6-O7 176°; hydrogen bond O1-H···O5 2.02 Å | 0.10
3: H13-O1-C2-C3 76°; O1-C2-C3-C4 63°; C2-C3-C4-O5 -62°; C3-C4-O5-H19 37°; C3-C4-C6-O7 74°; hydrogen bond O5-H···O1 1.91 Å; hydrogen bond O7-H···O5 2.07 Å | 0.38
4: H13-O1-C2-C3 79°; O1-C2-C3-C4 -51°; C2-C3-C4-O5 -47°; C3-C4-O5-H19 -174°; C3-C4-C6-O7 177° | 1.42
5: H13-O1-C2-C3 -179°; O1-C2-C3-C4 68°; C2-C3-C4-O5 49°; C3-C4-O5-H19 -174°; C3-C4-C6-O7 176° | 1.52